Computed bond lengths and angles (isolated molecules, atoms numbered as in the SMILES, hydrogens last)

CC(=O)/C(Cc1ccncc1)=N\O

| bond | length (Å) |
| --- | --- |
| C1-C2 | 1.500 |
| C2=O3 | 1.213 |
| C2-C4 | 1.513 |
| C4-C5 | 1.503 |
| C5-C6 | 1.508 |
| C6:C7 | 1.392 |
| C7:C8 | 1.388 |
| C8:N9 | 1.336 |
| N9:C10 | 1.334 |
| C10:C11 | 1.391 |
| C4=N12 | 1.280 |
| N12-O13 | 1.398 |
| C11:C6 | 1.390 |

| angle | value (degrees) |
| --- | --- |
| C1-C2-O3 | 122.0 |
| C1-C2-C4 | 121.0 |
| O3-C2-C4 | 117.0 |
| C2-C4-C5 | 116.1 |
| C2-C4-N12 | 127.4 |
| C5-C4-N12 | 116.5 |
| C4-C5-C6 | 110.9 |
| C5-C6-C7 | 120.7 |
| C5-C6-C11 | 121.9 |
| C7-C6-C11 | 117.5 |
| C6-C7-C8 | 119.2 |
| C7-C8-N9 | 123.8 |
| C8-N9-C10 | 116.6 |
| N9-C10-C11 | 123.9 |

CC(=O)C/C(=N\O)C(=O)O

| bond | length (Å) |
| --- | --- |
| C1-C2 | 1.502 |
| C2=O3 | 1.208 |
| C2-C4 | 1.525 |
| C4-C5 | 1.486 |
| C5=N6 | 1.277 |
| N6-O7 | 1.382 |
| C5-C8 | 1.499 |
| C8=O9 | 1.201 |
| C8-O10 | 1.334 |

| angle | value (degrees) |
| --- | --- |
| C1-C2-O3 | 123.1 |
| C1-C2-C4 | 115.6 |
| O3-C2-C4 | 121.3 |
| C2-C4-C5 | 110.9 |
| C4-C5-N6 | 127.0 |
| C4-C5-C8 | 117.9 |
| N6-C5-C8 | 115.0 |
| C5-N6-O7 | 113.0 |
| C5-C8-O9 | 121.3 |
| C5-C8-O10 | 116.0 |
| O9-C8-O10 | 122.7 |